Distorted molecules: computed positions (bohr) and forces (hartree/bohr, ±0.00018); atoms in the order of the SMILES, hydrogens last

**CC(=O)/N=C\c1ccccc1**

Energy above the relaxed shape: 0.0638 hartree

C1: at (-2.369, 4.562, -2.641); force (0.0706, -0.0776, 0.0139)
C2: at (-0.854, 2.319, -3.972); force (-0.0019, 0.0826, -0.0003)
O3: at (1.008, 2.907, -5.159); force (0.0114, -0.0133, -0.0042)
N4: at (-1.984, 0.060, -4.011); force (-0.0165, 0.0038, -0.0279)
C5: at (-1.726, -1.609, -2.409); force (-0.0249, -0.0791, 0.0344)
C6: at (-0.170, -1.694, -0.134); force (0.0471, 0.0255, 0.0106)
C7: at (-0.744, -3.298, 1.853); force (-0.0789, -0.0403, -0.0082)
C8: at (0.382, -3.360, 4.164); force (0.0851, 0.0498, -0.0160)
C9: at (2.697, -1.906, 4.455); force (-0.0232, 0.0214, -0.0459)
C10: at (3.498, -0.215, 2.443); force (-0.1202, -0.0950, -0.0084)
C11: at (2.026, -0.145, 0.159); force (-0.0164, -0.0541, 0.0848)
H12: at (-4.093, 4.526, -3.331); force (-0.0859, 0.0054, -0.0354)
H13: at (-1.367, 6.189, -2.948); force (0.0217, 0.0391, -0.0068)
H14: at (-2.469, 4.033, -0.717); force (-0.0013, 0.0013, 0.0259)
H15: at (-2.942, -3.421, -2.576); force (0.0171, 0.0294, -0.0023)
H16: at (-2.567, -4.572, 1.672); force (0.0380, 0.0265, -0.0011)
H17: at (-0.077, -4.512, 5.649); force (-0.0203, -0.0288, 0.0291)
H18: at (3.830, -1.837, 6.131); force (-0.0018, -0.0065, 0.0097)
H19: at (4.906, 0.913, 2.816); force (0.0778, 0.0594, 0.0095)
H20: at (2.555, 1.041, -1.184); force (0.0224, 0.0507, -0.0613)

**C=CC[C@H]1C=CCC[C@@H]1c1ccc(C#N)cc1**

Energy above the relaxed shape: 0.2445 hartree

C1: at (2.548, -0.302, 6.126); force (-0.2818, -0.0246, -0.1675)
C2: at (0.567, 1.205, 4.936); force (0.1461, 0.0675, 0.1238)
C3: at (-1.668, 0.580, 3.751); force (-0.0380, -0.1073, -0.0070)
C4: at (-1.889, 1.757, 1.279); force (-0.0416, 0.0341, -0.0640)
C5: at (-2.352, 4.569, 1.553); force (-0.0462, -0.0204, 0.0578)
C6: at (-1.501, 6.388, 0.182); force (0.0846, -0.0061, -0.0644)
C7: at (0.422, 5.843, -2.049); force (-0.0129, -0.0321, 0.0041)
C8: at (0.015, 3.004, -2.764); force (0.0029, 0.0377, -0.1300)
C9: at (0.197, 1.334, -0.763); force (0.0354, -0.0577, 0.1336)
C10: at (0.241, -1.484, -1.397); force (0.1911, 0.0923, 0.1270)
C11: at (-1.437, -2.300, -2.739); force (-0.1226, -0.1735, -0.1190)
C12: at (-1.477, -4.935, -3.464); force (0.0997, 0.0158, 0.0657)
C13: at (0.684, -6.521, -2.647); force (-0.0864, 0.0153, -0.0592)
C14: at (0.851, -9.060, -3.353); force (-0.0048, -0.1354, -0.0535)
N15: at (0.943, -11.242, -4.126); force (-0.0037, 0.1088, 0.0415)
C16: at (2.689, -5.440, -1.645); force (0.0734, 0.0479, 0.0946)
C17: at (2.379, -2.998, -0.680); force (0.0319, 0.0346, -0.0091)
H18: at (2.207, -2.160, 5.435); force (0.0098, -0.0231, 0.0085)
H19: at (3.995, 0.175, 6.834); force (0.1941, 0.0745, 0.1009)
H20: at (0.696, 3.539, 5.488); force (-0.0011, -0.0637, -0.0191)
H21: at (-1.549, -1.755, 3.287); force (-0.0121, 0.0568, 0.0199)
H22: at (-3.263, 1.076, 5.092); force (0.0101, -0.0109, -0.0220)
H23: at (-3.606, 0.923, 0.362); force (0.0042, 0.0094, 0.0079)
H24: at (-3.603, 5.182, 3.191); force (0.0130, -0.0134, -0.0201)
H25: at (-1.627, 8.296, 0.476); force (-0.0175, 0.0428, 0.0166)
H26: at (2.605, 6.097, -1.851); force (-0.0430, 0.0034, 0.0094)
H27: at (-0.232, 6.934, -3.650); force (0.0051, 0.0067, -0.0040)
H28: at (1.524, 2.458, -4.294); force (-0.0206, 0.0103, 0.0271)
H29: at (-1.792, 2.540, -3.964); force (0.0229, 0.0209, 0.0251)
H30: at (1.954, 1.807, 0.436); force (-0.0140, -0.0097, -0.0224)
H31: at (-2.983, -1.325, -3.200); force (-0.0569, 0.0422, -0.0232)
H32: at (-2.731, -5.895, -4.484); force (-0.0597, -0.0262, -0.0399)
H33: at (4.424, -6.392, -0.819); force (-0.0248, 0.0024, -0.0246)
H34: at (4.091, -2.013, 0.279); force (-0.0366, -0.0194, -0.0145)

**CS(=O)(=O)CC(=O)OC(=O)CCF**

Energy above the relaxed shape: 0.4239 hartree

C1: at (-4.469, -2.520, 0.549); force (0.0154, -0.0747, 0.0460)
S2: at (-2.246, -3.571, -1.823); force (0.1088, 0.0120, 0.0130)
O3: at (0.541, -3.616, -0.622); force (-0.1145, -0.0018, -0.0437)
O4: at (-2.960, -5.595, -3.609); force (0.0002, 0.0370, 0.0433)
C5: at (-2.369, -0.655, -3.815); force (0.1372, -0.0474, -0.0228)
C6: at (-1.650, 1.780, -2.730); force (-0.1126, 0.0597, 0.0988)
O7: at (-3.404, 3.267, -1.802); force (0.1131, -0.0680, -0.0611)
O8: at (1.117, 1.626, -1.368); force (-0.0656, 0.0273, -0.5006)
C9: at (1.125, 1.524, 0.649); force (0.0420, -0.0023, 0.5212)
O10: at (-0.411, 1.739, 2.476); force (0.0314, -0.0151, -0.0565)
C11: at (4.456, 1.383, 1.217); force (-0.1339, 0.4502, -0.0824)
C12: at (4.950, 2.774, 3.370); force (0.0443, -0.0873, 0.1747)
F13: at (4.405, 5.212, 3.844); force (-0.0052, -0.0063, -0.0207)
H14: at (-6.253, -2.499, -0.487); force (-0.0004, 0.0125, 0.0091)
H15: at (-3.658, -0.922, 1.752); force (-0.0116, -0.0137, -0.0275)
H16: at (-4.513, -4.389, 1.988); force (-0.0021, 0.0498, -0.0380)
H17: at (-3.797, -0.825, -4.988); force (-0.0905, 0.0079, -0.0409)
H18: at (-0.858, -1.367, -5.427); force (-0.0207, 0.0189, 0.0445)
H19: at (5.133, 2.651, -0.472); force (-0.0081, -0.0363, 0.0203)
H20: at (4.694, -0.137, 1.150); force (0.0819, -0.4086, -0.0116)
H21: at (4.056, 1.144, 5.213); force (0.0028, 0.0547, -0.0428)
H22: at (6.867, 2.155, 4.204); force (-0.0118, 0.0313, -0.0224)

**CC(=O)O[C@H](CS)c1ccccc1**

Energy above the relaxed shape: 0.0376 hartree

C1: at (1.581, -4.674, -3.993); force (0.1331, -0.0782, 0.0038)
C2: at (1.568, -3.699, -1.450); force (-0.0242, 0.0239, 0.0201)
O3: at (3.101, -3.667, 0.226); force (0.0011, -0.0056, -0.0099)
O4: at (-0.737, -2.613, -1.273); force (-0.0094, 0.0114, 0.0200)
C5: at (-1.227, -1.304, 1.068); force (-0.0025, -0.0003, -0.0006)
C6: at (-4.082, -1.124, 1.287); force (0.0007, -0.0001, 0.0008)
S7: at (-5.634, -4.156, 1.600); force (-0.0001, 0.0002, 0.0003)
C8: at (-0.006, 1.265, 1.047); force (0.0000, -0.0002, 0.0003)
C9: at (1.568, 1.994, 3.024); force (-0.0004, 0.0003, -0.0006)
C10: at (2.638, 4.394, 3.055); force (0.0003, -0.0001, 0.0002)
C11: at (2.153, 6.076, 1.097); force (-0.0001, 0.0003, -0.0001)
C12: at (0.597, 5.349, -0.895); force (0.0000, 0.0000, -0.0002)
C13: at (-0.478, 2.955, -0.919); force (0.0000, 0.0005, 0.0000)
H14: at (2.058, -3.416, -5.415); force (-0.0044, 0.0307, -0.0243)
H15: at (0.313, -6.079, -4.460); force (-0.0381, -0.0174, -0.0073)
H16: at (3.651, -6.000, -3.982); force (-0.0556, 0.0348, -0.0027)
H17: at (-0.469, -2.429, 2.613); force (0.0000, 0.0000, 0.0001)
H18: at (-4.547, -0.085, 2.999); force (-0.0004, 0.0003, 0.0003)
H19: at (-4.858, -0.091, -0.312); force (-0.0002, 0.0001, -0.0002)
H20: at (-4.911, -5.061, -0.643); force (0.0001, 0.0000, -0.0003)
H21: at (1.978, 0.665, 4.520); force (0.0001, -0.0003, 0.0005)
H22: at (3.865, 4.939, 4.594); force (0.0000, 0.0001, 0.0000)
H23: at (2.988, 7.940, 1.116); force (0.0000, -0.0002, 0.0000)
H24: at (0.222, 6.649, -2.426); force (0.0001, -0.0001, 0.0000)
H25: at (-1.675, 2.389, -2.477); force (0.0000, -0.0001, -0.0003)

**N#CC/C(O)=C/C(=O)CF**

Energy above the relaxed shape: 0.1313 hartree

N1: at (5.452, -1.037, 3.665); force (0.3269, 0.1420, 0.0443)
C2: at (3.649, -1.801, 3.410); force (-0.3305, -0.1511, -0.0455)
C3: at (1.174, -2.919, 3.129); force (-0.0765, -0.0145, -0.0278)
C4: at (-0.776, -1.583, 0.933); force (0.0903, -0.0821, 0.1315)
O5: at (-2.972, -2.613, 1.173); force (-0.0203, 0.0424, -0.0770)
C6: at (0.237, 0.253, -0.351); force (-0.0323, 0.0484, -0.0088)
C7: at (-1.591, 1.650, -1.743); force (0.0238, -0.0223, -0.1141)
O8: at (-3.642, 0.790, -2.694); force (0.0225, 0.0058, 0.0576)
C9: at (-0.424, 3.617, -3.480); force (-0.0201, 0.0419, -0.0032)
F10: at (1.956, 4.457, -3.129); force (0.0428, -0.0096, 0.0269)
H11: at (0.955, -5.006, 2.622); force (0.0214, 0.0270, 0.0064)
H12: at (-0.059, -2.788, 4.850); force (0.0191, 0.0049, -0.0103)
H13: at (-3.576, -1.570, -0.493); force (-0.0293, -0.0267, 0.0277)
H14: at (2.014, 1.046, 0.173); force (0.0084, 0.0008, -0.0048)
H15: at (-1.429, 5.311, -3.231); force (-0.0304, 0.0230, 0.0054)
H16: at (-0.453, 3.422, -5.499); force (-0.0158, -0.0301, -0.0082)

**N#C[C@H]1C[C@@H]1C(N)=O**

Energy above the relaxed shape: 0.0133 hartree

N1: at (2.113, -5.436, -3.184); force (0.0609, -0.0741, -0.0459)
C2: at (0.930, -3.942, -2.285); force (-0.0702, 0.0851, 0.0550)
C3: at (-0.682, -2.043, -1.054); force (0.0056, -0.0457, -0.0117)
C4: at (-0.835, -2.040, 1.784); force (0.0298, -0.0193, 0.0028)
C5: at (0.518, -0.015, 0.367); force (0.0447, 0.0209, 0.0040)
C6: at (-0.698, 2.486, 0.170); force (-0.0562, 0.0188, 0.0068)
N7: at (0.846, 4.542, 0.204); force (0.0093, -0.0319, 0.0001)
O8: at (-3.073, 2.672, 0.093); force (0.0543, -0.0028, -0.0014)
H9: at (-2.388, -1.711, -2.033); force (-0.0140, 0.0090, -0.0081)
H10: at (0.329, -3.421, 2.828); force (-0.0083, 0.0109, -0.0092)
H11: at (-2.566, -1.533, 2.610); force (-0.0198, 0.0055, 0.0057)
H12: at (2.633, -0.054, 0.332); force (-0.0228, 0.0010, 0.0041)
H13: at (2.744, 4.260, 0.229); force (-0.0118, 0.0090, -0.0012)
H14: at (0.049, 6.220, -0.006); force (-0.0014, 0.0134, -0.0011)